Relaxed molecules, computed positions (nm). Atoms in the order of the SMILES, hydrogens last

{"atoms": ["C", "C", "C", "S", "O", "C", "C", "S", "C", "H", "H", "H", "H", "H", "H", "H", "H", "H", "H"],
 "positions": [[-0.1551, -0.2104, -0.2528], [-0.0347, -0.2081, -0.1962], [0.0078, -0.1098, -0.0919], [0.0562, -0.1975, 0.0609], [-0.0953, -0.0164, -0.0717], [-0.0644, 0.0989, -0.0075], [0.0541, 0.1367, 0.0418], [0.0726, 0.2986, 0.1064], [0.1149, 0.2584, 0.2772], [-0.2308, -0.1379, -0.2271], [-0.1791, -0.2855, -0.3266], [0.0407, -0.2811, -0.2222], [0.0988, -0.0582, -0.1235], [-0.048, -0.2814, 0.0594], [-0.1508, 0.1634, -0.001], [0.1419, 0.0736, 0.04], [0.0324, 0.2075, 0.3262], [0.1351, 0.3526, 0.3279], [0.2042, 0.1965, 0.2806]]}

Bonds of each atom but hydrogen, with their lengths:
C1: C2 0.1331, H10 0.1079, H11 0.1080
C2: C1 0.1331, C3 0.1495, H12 0.1081
C3: C2 0.1495, S4 0.1827, O5 0.1406, H13 0.1093
S4: C3 0.1827, H14 0.1338
O5: C3 0.1406, C6 0.1355
C6: O5 0.1355, C7 0.1338, H15 0.1080
C7: C6 0.1338, S8 0.1753, H16 0.1081
S8: C7 0.1753, C9 0.1805
C9: S8 0.1805, H17 0.1086, H18 0.1089, H19 0.1087

Double bonds: C1=C2, C6=C7

SMILES: C=C[C@H](S)O/C=C/SC

{"atoms": ["C", "C", "O", "N", "C", "Br", "C", "C", "C", "C", "C", "H", "H", "H", "H", "H", "H", "H", "H", "H", "H", "H", "H", "H", "H", "H", "H"],
 "positions": [[-0.1941, 0.3228, 0.0412], [-0.1831, 0.1922, -0.0329], [-0.2125, 0.1796, -0.1499], [-0.1364, 0.0869, 0.0424], [-0.1412, -0.0458, -0.0056], [-0.3138, -0.1315, 0.0485], [-0.0288, -0.1345, 0.044], [0.1124, -0.1023, -0.009], [0.1113, -0.089, -0.1611], [0.1705, 0.0247, 0.0531], [0.2015, -0.2202, 0.0305], [-0.1757, 0.4043, -0.0281], [-0.1251, 0.3291, 0.1251], [-0.2958, 0.3324, 0.0791], [-0.1249, 0.1005, 0.1414], [-0.1493, -0.0422, -0.1135], [-0.0282, -0.1336, 0.1534], [-0.0538, -0.2365, 0.0142], [0.0663, -0.1768, -0.2078], [0.2133, -0.0797, -0.1986], [0.0558, -0.0009, -0.1937], [0.1689, 0.0191, 0.1622], [0.2743, 0.0367, 0.022], [0.1158, 0.1135, 0.0223], [0.304, -0.2029, -0.0023], [0.2026, -0.2337, 0.1387], [0.1664, -0.3128, -0.0151]]}

Bonds of each atom but hydrogen, with their lengths:
C1: C2 0.1506, H12 0.1086, H13 0.1088, H14 0.1090
C2: C1 0.1506, O3 0.1213, N4 0.1376
O3: C2 0.1213
N4: C2 0.1376, C5 0.1412, H15 0.1006
C5: N4 0.1412, Br6 0.2002, C7 0.1515, H16 0.1083
Br6: C5 0.2002
C7: C5 0.1515, C8 0.1542, H17 0.1094, H18 0.1092
C8: C7 0.1542, C9 0.1527, C10 0.1528, C11 0.1530
C9: C8 0.1527, H19 0.1092, H20 0.1091, H21 0.1091
C10: C8 0.1528, H22 0.1093, H23 0.1090, H24 0.1087
C11: C8 0.1530, H25 0.1090, H26 0.1090, H27 0.1090

Double bond: C2=O3

SMILES: CC(=O)N[C@H](Br)CC(C)(C)C